# Torsional energies, computed (isolated molecules, the rest relaxed at each angle, atoms numbered as in the SMILES, hydrogens last, machine-learned potential, ±0.004 eV)

## C=C(C)CN=C=S

C1-C2-C4-N5 angle (degrees)	relative energy (eV)
0	0.000
30	0.058
60	0.146
90	0.082
120	0.017
150	0.048
180	0.115
210	0.048
240	0.017
270	0.082
300	0.146
330	0.058

## C=Cc1ccc([N+](=O)[O-])cc1

C1-C2-C3-C4 angle (degrees)	relative energy (eV)
0	0.000
30	0.011
60	0.088
90	0.153
120	0.087
150	0.011
180	0.000
210	0.011
240	0.087
270	0.153
300	0.088
330	0.011

## N#CCC1CCCC1

C2-C3-C4-C5 angle (degrees)	relative energy (eV)
0	0.172
30	0.081
60	0.000
90	0.068
120	0.152
150	0.079
180	0.005
210	0.079
240	0.152
270	0.068
300	0.000
330	0.081